A relaxed molecule, calculated positions (bohr). Atoms in the order of the SMILES, hydrogens last

# C/N=C(\C[SiH3])C(F)(F)F

| atom | x (bohr) | y (bohr) | z (bohr) |
| --- | --- | --- | --- |
| C1 | 3.050 | -1.464 | -2.561 |
| N2 | 0.328 | -1.824 | -2.473 |
| C3 | -0.960 | -0.324 | -1.124 |
| C4 | -0.053 | 1.832 | 0.472 |
| Si5 | 0.863 | 0.908 | 3.800 |
| C6 | -3.803 | -0.712 | -1.141 |
| F7 | -4.530 | -2.757 | -2.363 |
| F8 | -4.683 | -0.866 | 1.236 |
| F9 | -4.943 | 1.288 | -2.209 |
| H10 | 3.510 | 0.315 | -3.504 |
| H11 | 3.889 | -2.997 | -3.632 |
| H12 | 3.889 | -1.431 | -0.678 |
| H13 | 1.595 | 2.700 | -0.413 |
| H14 | -1.516 | 3.277 | 0.609 |
| H15 | 2.680 | -1.205 | 3.723 |
| H16 | -1.379 | 0.146 | 5.254 |
| H17 | 2.068 | 3.113 | 5.006 |

Bonds of each atom but hydrogen, with their lengths:
C1: N2 2.747, H10 2.065, H11 2.050, H12 2.062
N2: C1 2.747, C3 2.393
C3: N2 2.393, C4 2.832, C6 2.869
C4: C3 2.832, Si5 3.573, H13 2.062, H14 2.061
Si5: C4 3.573, H15 2.788, H16 2.779, H17 2.787
C6: C3 2.869, F7 2.491, F8 2.539, F9 2.538
F7: C6 2.491
F8: C6 2.539
F9: C6 2.538

Angles: C1–N2–C3 118°, N2–C3–C4 128°, N2–C3–C6 116°, C4–C3–C6 115°, C3–C4–Si5 114°, C3–C6–F7 114°, C3–C6–F8 110°, C3–C6–F9 110°, F7–C6–F8 108°, F7–C6–F9 108°, F8–C6–F9 107°